Computed heats of reaction (isolated molecules, 298.15 K, machine-learned potential, ±0.7 kcal/mol)

{"reaction": "OB(O)c1cccc(CCCC2CCCCCCC2)c1 + C -> CC1CCCCCCC1 + CCCc1cccc(B(O)O)c1", "type": "exchange of groups with methane", "delta_h_kcal_per_mol": 5.0, "delta_g_kcal_per_mol": 1.2}
{"reaction": "OB(O)c1cccc(CCCC2CCCCCCC2)c1 + ClCl -> OB(O)c1cccc(CCCC2CCCC(Cl)CCC2)c1 + Cl", "type": "chlorination of a saturated carbon", "delta_h_kcal_per_mol": -29.9, "delta_g_kcal_per_mol": -29.6}
{"reaction": "OB(O)c1cccc2cncnc12 + O[N+](=O)[O-] -> O=[N+]([O-])c1cc(B(O)O)c2ncncc2c1 + O", "type": "nitration of the aromatic ring with nitric acid", "delta_h_kcal_per_mol": -28.3, "delta_g_kcal_per_mol": -27.0}
{"reaction": "OB(O)c1cccc2cncnc12 + O[N+](=O)[O-] -> O=[N+]([O-])c1ccc(B(O)O)c2ncncc12 + O", "type": "nitration of the aromatic ring with nitric acid", "delta_h_kcal_per_mol": -24.7, "delta_g_kcal_per_mol": -23.4}
{"reaction": "OB(O)c1ccccc1C#Cn1ncnc1C(F)(F)F + ClCl -> OB(O)c1ccc(Cl)cc1C#Cn1ncnc1C(F)(F)F + Cl", "type": "chlorination of the aromatic ring", "delta_h_kcal_per_mol": -25.1, "delta_g_kcal_per_mol": -24.6}
{"reaction": "OB(O)c1ccccc1C#Cn1ncnc1C(F)(F)F + [H][H] -> OB(O)c1ccccc1C=Cn1ncnc1C(F)(F)F", "type": "hydrogenation of the C#C bond to C=C", "delta_h_kcal_per_mol": -49.0, "delta_g_kcal_per_mol": -40.1}
{"reaction": "OB(O)c1cccnn1 + O[N+](=O)[O-] -> O=[N+]([O-])c1cnnc(B(O)O)c1 + O", "type": "nitration of the aromatic ring with nitric acid", "delta_h_kcal_per_mol": -26.6, "delta_g_kcal_per_mol": -25.3}
{"reaction": "OB(O)c1cccnn1 + ClCl -> OB(O)c1cc(Cl)cnn1 + Cl", "type": "chlorination of the aromatic ring", "delta_h_kcal_per_mol": -36.8, "delta_g_kcal_per_mol": -36.1}
{"reaction": "OB(O)c1ccncc1 + O[N+](=O)[O-] -> O=[N+]([O-])c1cc(B(O)O)ccn1 + O", "type": "nitration of the aromatic ring with nitric acid", "delta_h_kcal_per_mol": -29.3, "delta_g_kcal_per_mol": -28.3}
{"reaction": "OB(O)c1ccncc1 + O[N+](=O)[O-] -> O=[N+]([O-])c1cnccc1B(O)O + O", "type": "nitration of the aromatic ring with nitric acid", "delta_h_kcal_per_mol": -29.8, "delta_g_kcal_per_mol": -28.5}
{"reaction": "OB(O)c1ccnnc1 + ClCl -> OB(O)c1cnncc1Cl + Cl", "type": "chlorination of the aromatic ring", "delta_h_kcal_per_mol": -26.6, "delta_g_kcal_per_mol": -25.8}
{"reaction": "OB(O)c1ccnnc1 + O[N+](=O)[O-] -> O=[N+]([O-])c1cc(B(O)O)cnn1 + O", "type": "nitration of the aromatic ring with nitric acid", "delta_h_kcal_per_mol": -26.1, "delta_g_kcal_per_mol": -24.7}
{"reaction": "OB(O)c1ccns1 + ClCl -> OB(O)c1cc(Cl)ns1 + Cl", "type": "chlorination of the aromatic ring", "delta_h_kcal_per_mol": -28.9, "delta_g_kcal_per_mol": -28.4}
{"reaction": "OB(O)c1ccns1 + ClCl -> OB(O)c1sncc1Cl + Cl", "type": "chlorination of the aromatic ring", "delta_h_kcal_per_mol": -26.0, "delta_g_kcal_per_mol": -25.3}
{"reaction": "OB(O)c1ccoc1Cl + ClCl -> OB(O)c1cc(Cl)oc1Cl + Cl", "type": "chlorination of the aromatic ring", "delta_h_kcal_per_mol": -26.0, "delta_g_kcal_per_mol": -25.6}
{"reaction": "OB(O)c1ccoc1Cl + O[N+](=O)[O-] -> O=[N+]([O-])c1coc(Cl)c1B(O)O + O", "type": "nitration of the aromatic ring with nitric acid", "delta_h_kcal_per_mol": -26.4, "delta_g_kcal_per_mol": -25.2}